## Computed tautomers (gas phase, 298.15 K, machine-learned potential, ±0.4 kcal/mol)

tautomer A,tautomer B,ΔH (A to B) (kcal/mol),ΔG (A to B) (kcal/mol)
C=CCOC(=O)C(N)Cl,C=CCOC(O)=C(N)Cl,27.8,27.4
C=CCOC(=O)C(N)Cl,C=CCOC(O)C(=N)Cl,19.5,19.3